Computed reaction thermochemistry (isolated molecules, 298.15 K, ±0.7 kcal/mol)

| reaction | type | heat of reaction (kcal/mol) | Gibbs energy of reaction (kcal/mol) | log10 K |
| --- | --- | --- | --- | --- |
| CC(C)(C)C1CN(F)CCO1 + chlorine, ClCl -> CC(C)(C)C1(Cl)CN(F)CCO1 + hydrogen chloride, Cl | chlorination of a saturated carbon | -32.3 | -31.2 | 22.9 |